**Calculated enthalpies of isomers (isolated molecules, 298.15 K, from a machine-learned potential, ±0.01 eV)**

**C5H4F4O**

| isomer | relative enthalpy (eV) |
| --- | --- |
| C=C(/C=C/F)OC(F)(F)F | 0.000 |
| C=C(/C=C\F)OC(F)(F)F | 0.088 |

**C8H9F3O2S**

| isomer | relative enthalpy (eV) |
| --- | --- |
| C[S@](=O)\C=C/C=C/C=C/OC(F)(F)F | 0.113 |
| C[S@](=O)/C=C/C=C/C=C/OC(F)(F)F | 0.010 |
| C[S@](=O)/C=C/C=C\C=C/OC(F)(F)F | 0.044 |
| C[S@](=O)/C=C/C=C/C=C\OC(F)(F)F | 0.000 |

**C9H7F3N2OS2**

| isomer | relative enthalpy (eV) |
| --- | --- |
| C#Cc1nnsc1[C@H](C=C)[C@H](S)OC(F)(F)F | 0.000 |
| C#Cc1nnsc1[C@H](C=C)[C@@H](S)OC(F)(F)F | 0.016 |